Conformers, calculated (gas phase, atoms numbered as in the SMILES, hydrogens last, ±0.004 eV):

CN(C)c1ccnnc1CC(=O)c1ccccc1CCO:

conformer  shape                                                                                                  ΔE (eV)
1          C1-N2-C4-C5 134°; N8-C9-C10-C11 119°; C9-C10-C11-O12 132°; C10-C11-C13-C14 -39°; C17-C18-C19-C20 34°   0.000
2          C1-N2-C4-C5 118°; N8-C9-C10-C11 133°; C9-C10-C11-O12 136°; C10-C11-C13-C14 -32°; C17-C18-C19-C20 24°   0.020
3          C1-N2-C4-C5 12°; N8-C9-C10-C11 -38°; C9-C10-C11-O12 127°; C10-C11-C13-C14 -25°; C17-C18-C19-C20 104°   0.058
4          C1-N2-C4-C5 16°; N8-C9-C10-C11 -133°; C9-C10-C11-O12 -136°; C10-C11-C13-C14 29°; C17-C18-C19-C20 -19°  0.059
5          C1-N2-C4-C5 -103°; N8-C9-C10-C11 -115°; C9-C10-C11-O12 26°; C10-C11-C13-C14 43°; C17-C18-C19-C20 86°   0.142

C#C[C@@H](N)C(=O)OCCN:

conformer  shape                                                                                        ΔE (eV)
1          C2-C3-N4-H13 -41°; C2-C3-C5-O6 -100°; C3-C5-O7-C8 -170°; C5-O7-C8-C9 81°; O7-C8-C9-N10 57°   0.000
2          C2-C3-N4-H13 -41°; C2-C3-C5-O6 -99°; C3-C5-O7-C8 -175°; C5-O7-C8-C9 179°; O7-C8-C9-N10 -65°  0.006
3          C2-C3-N4-H13 61°; C2-C3-C5-O6 -111°; C3-C5-O7-C8 -173°; C5-O7-C8-C9 83°; O7-C8-C9-N10 61°    0.007
4          C2-C3-N4-H13 -43°; C2-C3-C5-O6 -95°; C3-C5-O7-C8 -176°; C5-O7-C8-C9 -85°; O7-C8-C9-N10 -60°  0.035
5          C2-C3-N4-H13 168°; C2-C3-C5-O6 -124°; C3-C5-O7-C8 179°; C5-O7-C8-C9 179°; O7-C8-C9-N10 62°   0.035

O=S(=O)(Nc1ccccc1)[C@@H]1C[C@@H]2CC[C@@H]3CSC[C@@]32[C@H](O)S1:

conformer  shape                                                                                                                                                                                        ΔE (eV)
1          O1-S2-N4-C5 171°; S2-N4-C5-C6 61°; O1-S2-C11-C12 73°; C20-C21-O22-H44 -35°; S2 on C11 equatorial; C14 on C13 equatorial; C19 on C20 axial; C16 on C20 equatorial; O22 on C21 equatorial      0.000
2          O1-S2-N4-C5 -176°; S2-N4-C5-C6 -57°; O1-S2-C11-C12 -172°; C20-C21-O22-H44 -35°; S2 on C11 equatorial; C14 on C13 equatorial; C19 on C20 axial; C16 on C20 equatorial; O22 on C21 equatorial  0.002
3          O1-S2-N4-C5 -177°; S2-N4-C5-C6 -59°; O1-S2-C11-C12 -175°; C20-C21-O22-H44 175°; S2 on C11 equatorial; C14 on C13 equatorial; C19 on C20 axial; C16 on C20 equatorial; O22 on C21 equatorial  0.059

O=S(=O)(Nc1ccccc1)[C@@H]1C[C@@H]2CC[C@H]3CSC[C@]32[C@H](O)S1:

conformer  shape                                                                                                              ΔE (eV)
1          O1-S2-N4-C5 171°; S2-N4-C5-C6 -118°; O1-S2-C11-C12 71°; C20-C21-O22-H44 -127°; hydrogen bond O22-H···O1 1.94 Å     0.000
2          O1-S2-N4-C5 61°; S2-N4-C5-C6 -46°; O1-S2-C11-C12 -166°; C20-C21-O22-H44 -139°; hydrogen bond O22-H···O3 2.08 Å     0.098
3          O1-S2-N4-C5 -168°; S2-N4-C5-C6 25°; O1-S2-C11-C12 -47°; C20-C21-O22-H44 -175°                                      0.114
4          O1-S2-N4-C5 -179°; S2-N4-C5-C6 -133°; O1-S2-C11-C12 -168°; C20-C21-O22-H44 -135°; hydrogen bond O22-H···O3 2.05 Å  0.137

O=S(=O)(Nc1ccccc1)[C@@H]1C[C@H]2CC[C@@H]3CSC[C@@]32[C@@H](O)S1:

conformer  shape                                                                                                                                                                              ΔE (eV)
1          O1-S2-N4-C5 171°; S2-N4-C5-C6 58°; O1-S2-C11-C12 70°; C20-C21-O22-H44 174°                                                                                                         0.000
2          O1-S2-N4-C5 48°; S2-N4-C5-C6 -42°; O1-S2-C11-C12 -41°; C20-C21-O22-H44 177°                                                                                                        0.055
3          O1-S2-N4-C5 -168°; S2-N4-C5-C6 134°; O1-S2-C11-C12 55°; C20-C21-O22-H44 -170°                                                                                                      0.061
4          O1-S2-N4-C5 -177°; S2-N4-C5-C6 -60°; O1-S2-C11-C12 -173°; C20-C21-O22-H44 177°; S2 on C11 equatorial; C14 on C13 axial; C19 on C20 axial; C16 on C20 equatorial; O22 on C21 axial  0.084
5          O1-S2-N4-C5 -169°; S2-N4-C5-C6 -50°; O1-S2-C11-C12 47°; C20-C21-O22-H44 175°                                                                                                       0.107

O=S(=O)(Nc1ccccc1)[C@@H]1C[C@H]2CC[C@@H]3CSC[C@]32[C@@H](O)S1:

conformer  shape                                                                        ΔE (eV)
1          O1-S2-N4-C5 -55°; S2-N4-C5-C6 64°; O1-S2-C11-C12 -62°; C20-C21-O22-H44 28°   0.000
2          O1-S2-N4-C5 48°; S2-N4-C5-C6 139°; O1-S2-C11-C12 -27°; C20-C21-O22-H44 29°   0.067
3          O1-S2-N4-C5 170°; S2-N4-C5-C6 -46°; O1-S2-C11-C12 -67°; C20-C21-O22-H44 29°  0.159